Acidities (computed, gas phase, 298.15 K, ±0.019 eV):

**CC(=O)NC1OC1S**

| ion formed | atom | deprotonation enthalpy (eV) |
| --- | --- | --- |
| CC(=O)NC1OC1[S-] | S | 14.310 |
| CC(=O)[N-]C1OC1S | N | 15.008 |
| [CH2-]C(=O)NC1OC1S | C | 15.852 |

**CNC(C)=O**

| ion formed | atom | deprotonation enthalpy (eV) |
| --- | --- | --- |
| C[N-]C(C)=O | N | 15.700 |
| [CH2-]C(=O)NC | C | 16.408 |